# Conformers, computed (gas phase, atoms numbered as in the SMILES, hydrogens last, from a machine-learned potential, ±0.1 kcal/mol)

## CN(C)[C@]12CCC[C@@H]1N(/C=N/O)C[C@H]([N+](=O)[O-])C2

conformer	shape	ΔE (kcal/mol)
1	C1-N2-C4-C5 -51°; C8-N9-C10-N11 143°; C10-N11-O12-H33 -178°; C13-C14-N15-O16 -180°	0.00
2	C1-N2-C4-C5 -51°; C8-N9-C10-N11 -3°; C10-N11-O12-H33 -180°; C13-C14-N15-O16 7°	1.78
3	C1-N2-C4-C5 148°; C8-N9-C10-N11 142°; C10-N11-O12-H33 -179°; C13-C14-N15-O16 -170°	2.68
4	C1-N2-C4-C5 167°; C8-N9-C10-N11 -166°; C10-N11-O12-H33 -179°; C13-C14-N15-O16 -58°	4.71

## CN(C)[C@]12CCC[C@H]1NC[C@H]1C[C@H](Cl)CC[C@@H]1C2

conformer	shape	ΔE (kcal/mol)
1	C1-N2-C4-C5 -175°; C10 on C11 equatorial; Cl14 on C13 axial; C18 on C17 equatorial	0.00
2	C1-N2-C4-C5 -48°; C10 on C11 equatorial; Cl14 on C13 axial; C18 on C17 equatorial	0.07
3	C1-N2-C4-C5 -69°; C10 on C11 equatorial; Cl14 on C13 axial; C18 on C17 equatorial	0.38
4	C1-N2-C4-C5 46°; C10 on C11 equatorial; Cl14 on C13 axial; C18 on C17 equatorial	0.62
5	C1-N2-C4-C5 161°	4.40